Geometry and vibrations (computed, gas phase, Å, at the energy minimum)

Cc1ccc(N2CCN=N2)cc1, C9H11N3:

Vibrational wavenumbers, cm⁻¹: 29, 58, 67, 151, 159, 187, 324, 334, 340, 415, 457, 513, 532, 611, 647, 716, 744, 811, 822, 841, 881, 905, 941, 946, 982, 1007, 1008, 1022, 1038, 1065, 1102, 1118, 1142, 1189, 1206, 1245, 1256, 1312, 1320, 1342, 1355, 1393, 1419, 1450, 1488, 1497, 1504, 1528, 1550, 1563, 1628, 1668, 3014, 3037, 3067, 3102, 3120, 3125, 3147, 3174, 3174, 3204, 3227
Zero-point energy: 119.0 kcal/mol
Entropy at 298.15 K (vibrations below 60 cm^-1 counted as 60): 428.5 J/(mol K)
Rotational constants (GHz): 3.299, 0.495, 0.436

23
C9H11N3
C 3.3824 -1.0441 -1.8529
C 2.0822 -0.6265 -1.2262
C 1.9744 -0.4201 0.1439
C 0.7799 -0.0034 0.7249
C -0.3422 0.2176 -0.0704
N -1.5336 0.6673 0.5162
C -1.7955 0.6066 1.9479
C -3.2865 0.9101 1.9421
N -3.7118 0.6093 0.5533
N -2.7092 0.4968 -0.1772
C -0.2532 0.0152 -1.4505
C 0.9449 -0.4036 -2.0060
H 3.9981 -1.5975 -1.1461
H 3.2137 -1.6752 -2.7240
H 3.9548 -0.1754 -2.1810
H 2.8348 -0.5879 0.7788
H 0.7330 0.1505 1.7931
H -1.2107 1.3494 2.4831
H -1.5647 -0.3886 2.3406
H -3.8716 0.3164 2.6368
H -3.4949 1.9657 2.1188
H -1.1205 0.1805 -2.0698
H 0.9963 -0.5633 -3.0755

CN(CNc1ccc[nH]1)CC(=O)c1nnncc1N(C)[Si](C)(C)C, C15H25N7OSi:

Vibrational wavenumbers, cm⁻¹: 16, 29, 43, 53, 64, 76, 86, 97, 101, 109, 119, 139, 142, 172, 177, 187, 193, 211, 217, 228, 241, 246, 253, 264, 281, 308, 322, 329, 338, 365, 376, 410, 434, 443, 490, 533, 564, 570, 599, 611, 630, 638, 650, 669, 687, 687, 699, 700, 710, 731, 758, 761, 770, 776, 784, 809, 860, 867, 869, 870, 897, 913, 920, 936, 967, 973, 992, 1040, 1050, 1078, 1086, 1096, 1102, 1130, 1142, 1144, 1158, 1161, 1188, 1206, 1247, 1267, 1280, 1291, 1296, 1299, 1304, 1310, 1318, 1344, 1378, 1391, 1407, 1425, 1426, 1444, 1451, 1456, 1456, 1460, 1467, 1470, 1475, 1478, 1479, 1502, 1504, 1506, 1515, 1517, 1528, 1544, 1545, 1579, 1632, 1746, 2952, 2964, 2986, 3022, 3026, 3031, 3032, 3041, 3084, 3089, 3107, 3107, 3112, 3112, 3114, 3127, 3132, 3133, 3177, 3194, 3239, 3254, 3280, 3584, 3588
Zero-point energy: 252.7 kcal/mol
Entropy at 298.15 K (vibrations below 60 cm^-1 counted as 60): 715.9 J/(mol K)
Rotational constants (GHz): 0.359, 0.182, 0.172

49
C15H25N7OSi
C -1.6726 -1.3213 4.4043
N -1.4554 -0.6922 3.1103
C -2.7094 -0.5005 2.4093
N -2.4429 -0.1478 1.0297
C -2.0481 -1.1879 0.1709
C -2.2341 -1.3477 -1.1825
C -1.5004 -2.5131 -1.5592
C -0.9044 -3.0124 -0.4312
N -1.2547 -2.2003 0.6243
C -0.7149 0.5515 3.2588
C 0.0342 1.0427 2.0293
O 0.1179 2.2293 1.7920
C 0.8204 0.0319 1.2531
N 1.2758 -0.9489 2.0535
N 2.0551 -1.9075 1.6279
N 2.3818 -1.9626 0.3345
C 1.9630 -1.0189 -0.4832
C 1.1792 0.0922 -0.1049
N 0.8450 1.0310 -1.0384
C -0.4082 1.7816 -0.9153
Si 1.8271 1.3859 -2.4673
C 1.4889 3.1648 -2.9007
C 1.3285 0.2921 -3.8912
C 3.6374 1.2099 -2.0635
H -2.2467 -0.6861 5.0935
H -2.2142 -2.2560 4.2678
H -0.7088 -1.5442 4.8562
H -3.2762 -1.4336 2.4951
H -3.3061 0.3132 2.8476
H -3.1981 0.3825 0.6236
H -2.8299 -0.7151 -1.8187
H -1.4385 -2.9402 -2.5449
H -0.2687 -3.8656 -0.2807
H -0.8750 -2.2130 1.5590
H 0.0500 0.3914 4.0199
H -1.3529 1.3831 3.5859
H 2.2348 -1.1629 -1.5197
H -0.2527 2.7779 -0.5069
H -1.0984 1.2454 -0.2745
H -0.8641 1.8589 -1.9028
H 2.1465 3.4575 -3.7214
H 0.4630 3.3359 -3.2241
H 1.6945 3.8242 -2.0568
H 1.5461 -0.7597 -3.7033
H 1.8551 0.5863 -4.8011
H 0.2575 0.3751 -4.0832
H 3.9907 0.1822 -2.0118
H 3.8718 1.6964 -1.1154
H 4.2114 1.7147 -2.8436